Heats of reaction, calculated (gas phase, 298.15 K, ±3 kJ/mol):

reaction	type	heat of reaction (kJ/mol)	Gibbs energy of reaction (kJ/mol)
O=C(O)CC=CCOS(=O)(=O)O + O (water) -> O=C(O)CC(O)CCOS(=O)(=O)O	addition of water to the C=C bond	-34.1	10.2
O=C(O)CC=CCOS(=O)(=O)O + ClCl (chlorine) -> O=C(O)CC=CC(Cl)OS(=O)(=O)O + Cl (hydrogen chloride)	chlorination of a saturated carbon	-109.0	-107.5